## Dissociation curves, calculated (gas phase, molecules kept rigid in the shapes that they have in contact, zero with the same shapes far apart, from a machine-learned potential, ±0.1 kcal/mol)

### CC(CO)CO and CC=O, H···O

distance (Å)  interaction energy (kcal/mol)
1.56          -3.7
1.76          -7.3
1.96          -8.1
2.16          -7.7
2.36          -6.8
2.66          -5.3
2.96          -4.1
3.46          -2.6
3.96          -1.6
4.96          -0.8
5.96          -0.4
7.96          -0.1

### O=C=C/C=C/Br and c1cnc[nH]1, C···N

distance (Å)  interaction energy (kcal/mol)
2.59          -4.2
2.79          -5.9
2.99          -6.3
3.19          -6.1
3.39          -5.6
3.69          -4.6
3.99          -3.6
4.49          -2.4
4.99          -1.5
5.99          -0.6
6.99          -0.3
8.99          -0.1

### NC(=S)CCO and CCl, H···Cl

distance (Å)  interaction energy (kcal/mol)
2.10          -3.3
2.30          -5.7
2.50          -6.3
2.70          -6.0
2.90          -5.3
3.20          -4.3
3.50          -3.4
4.00          -2.3
4.50          -1.6
5.50          -0.8
6.50          -0.5
8.50          -0.2

### [C-]#N and CC(C)(C)C, N···C

distance (Å)  interaction energy (kcal/mol)
3.08          -5.6
3.28          -7.2
3.48          -7.5
3.68          -7.3
3.88          -6.7
4.18          -5.6
4.48          -4.6
4.98          -3.2
5.48          -2.2
6.48          -1.1
7.48          -0.5
9.48          -0.2